**Enthalpies of isomers (calculated, gas phase, 298.15 K)**

C13H14O (±0.6 kcal/mol)

{"isomer": "CC(C)c1ccc2cccc(O)c2c1", "relative_enthalpy_kcal_per_mol": 0.0}
{"isomer": "CCc1ccc(-c2ccc(C)cc2)o1", "relative_enthalpy_kcal_per_mol": 15.4}
{"isomer": "CCc1ccc(Cc2ccccc2)o1", "relative_enthalpy_kcal_per_mol": 20.2}
{"isomer": "CC(=O)C/C=C/C=C/c1ccccc1", "relative_enthalpy_kcal_per_mol": 30.9}
{"isomer": "CCc1cc2ccc(C3CC3)cc2o1", "relative_enthalpy_kcal_per_mol": 31.7}
{"isomer": "C=Cc1cccc(/C=C/CC(C)=O)c1", "relative_enthalpy_kcal_per_mol": 33.5}
{"isomer": "C#Cc1cccc(C(=O)CC(C)C)c1", "relative_enthalpy_kcal_per_mol": 45.8}
{"isomer": "Cc1ccc(C(=C=O)CC2CC2)cc1", "relative_enthalpy_kcal_per_mol": 47.5}
{"isomer": "C#CCCC(=O)Cc1ccc(C)cc1", "relative_enthalpy_kcal_per_mol": 48.8}
{"isomer": "C(/C=C/[C@H]1CO1)=C\\Cc1ccccc1", "relative_enthalpy_kcal_per_mol": 62.1}
{"isomer": "CC#C/C=C\\Cc1ccc(OC)cc1", "relative_enthalpy_kcal_per_mol": 68.0}
{"isomer": "C1=C(C2CC2)C[C@H]1Oc1ccccc1", "relative_enthalpy_kcal_per_mol": 72.2}

C8H15N3OS (±0.2 kcal/mol)

{"isomer": "CC[C@H]1C[C@@H](NO)[C@H](C#N)N[C@H]1S", "relative_enthalpy_kcal_per_mol": 0.0}
{"isomer": "CC[C@H]1C[C@H](NO)[C@H](C#N)N[C@H]1S", "relative_enthalpy_kcal_per_mol": 1.1}
{"isomer": "CC[C@H]1C[C@H](NO)[C@H](C#N)N[C@@H]1S", "relative_enthalpy_kcal_per_mol": 1.7}
{"isomer": "CC[C@H]1C[C@H](NO)[C@@H](C#N)N[C@H]1S", "relative_enthalpy_kcal_per_mol": 1.9}

C9H14O2 (±0.5 kcal/mol)

{"isomer": "C=C[C@H]1C[C@@H](C(C)C)OC1=O", "relative_enthalpy_kcal_per_mol": 0.0}
{"isomer": "C=C[C@H]1C[C@H](C(C)C)C(=O)O1", "relative_enthalpy_kcal_per_mol": 1.0}
{"isomer": "CC[C@H]1C[C@@H](C2CC2)OC1=O", "relative_enthalpy_kcal_per_mol": 6.9}
{"isomer": "CC[C@H]1C[C@@H](C2CC2)C(=O)O1", "relative_enthalpy_kcal_per_mol": 7.4}
{"isomer": "C=C(C)C(=O)CC(=O)C(C)C", "relative_enthalpy_kcal_per_mol": 8.9}
{"isomer": "C=CCC(=O)CC(=O)C(C)C", "relative_enthalpy_kcal_per_mol": 13.5}
{"isomer": "CCC(=O)CCC(=O)C1CC1", "relative_enthalpy_kcal_per_mol": 13.7}
{"isomer": "CC(C)C(=O)CC(=O)C1CC1", "relative_enthalpy_kcal_per_mol": 16.3}
{"isomer": "CCC(=O)CC(=O)C1CCC1", "relative_enthalpy_kcal_per_mol": 17.3}
{"isomer": "C=C/C=C(\\CO)C(=O)C(C)C", "relative_enthalpy_kcal_per_mol": 23.3}
{"isomer": "C=C/C=C(/OC)C(=O)C(C)C", "relative_enthalpy_kcal_per_mol": 32.0}
{"isomer": "C=C/C=C(\\CC)C(=O)COC", "relative_enthalpy_kcal_per_mol": 36.6}

C12H13ClN3O3P (±0.3 kcal/mol)

{"isomer": "COc1cc(/C(O)=C/c2nc(P(C)C)no2)ncc1Cl", "relative_enthalpy_kcal_per_mol": 0.0}
{"isomer": "COc1cc(/C(O)=C\\c2nc(P(C)C)no2)ncc1Cl", "relative_enthalpy_kcal_per_mol": 5.8}

C9H15NO2 (±0.2 kcal/mol)

{"isomer": "C=C(CO/C=C/N(C)C)[C@H]1CO1", "relative_enthalpy_kcal_per_mol": 0.0}
{"isomer": "C=C(CO/C=C\\N(C)C)[C@H]1CO1", "relative_enthalpy_kcal_per_mol": 0.1}

C6H9NO2 (±0.4 kcal/mol)

{"isomer": "C=CCC(=O)NCC=O", "relative_enthalpy_kcal_per_mol": 0.0}
{"isomer": "C#CCNC(=O)CCO", "relative_enthalpy_kcal_per_mol": 23.6}

C14H18O2 (±0.3 kcal/mol)

{"isomer": "CC(C)(C)[C@H]1C[C@@H](c2ccccc2)OC1=O", "relative_enthalpy_kcal_per_mol": 0.0}
{"isomer": "CC(C)(C)[C@H]1C[C@H](c2ccccc2)OC1=O", "relative_enthalpy_kcal_per_mol": 0.1}

C11H9N3 (±0.6 kcal/mol)

{"isomer": "CC#Cc1cc(-c2ccncc2)n[nH]1", "relative_enthalpy_kcal_per_mol": 0.0}
{"isomer": "C#CCc1cc(-c2ccncc2)n[nH]1", "relative_enthalpy_kcal_per_mol": 5.7}